## Conformers (calculated, isolated molecules, atoms numbered as in the SMILES, hydrogens last, from a machine-learned potential, ±0.4 kJ/mol)

### C1C[C@@H]2SCNC[C@@H]2NCS1

conformer	shape	ΔE (kJ/mol)
1	C2 on C3 equatorial; N9 on C8 axial	0.0
2	C2 on C3 equatorial; N9 on C8 axial	11.5
3	differs in other angles	17.2
4	differs in other angles	21.7
5	differs in other angles	26.1

### C1C[C@@H]2SCNC[C@H]2NCS1

conformer	shape	ΔE (kJ/mol)
1	C2 on C3 equatorial; N9 on C8 equatorial	0.0
2	C2 on C3 equatorial; N9 on C8 equatorial	5.9
3	differs in other angles	6.6
4	C2 on C3 equatorial; N9 on C8 equatorial	12.5
5	differs in other angles	14.5